Enthalpies of isomers, computed (isolated molecules, 298.15 K)

C10H9ClO2S (±0.6 kcal/mol)

| isomer | relative enthalpy (kcal/mol) |
| --- | --- |
| O=C(S)CCC(=O)c1ccc(Cl)cc1 | 0.0 |
| CS(=O)(=O)C=C=Cc1ccc(Cl)cc1 | 49.4 |
| CS(=O)(=O)[C@H]1C=C1c1ccc(Cl)cc1 | 61.0 |

C5H7NO (±0.3 kcal/mol)

| isomer | relative enthalpy (kcal/mol) |
| --- | --- |
| Cc1cc(O)c[nH]1 | 0.0 |
| Cc1cocc1N | 7.9 |
| C[C@H](O)/C=C/C#N | 10.8 |
| OC1C=CNC=C1 | 11.2 |
| C=C[C@H](O)CC#N | 13.2 |
| C=C[C@](C)(O)C#N | 13.6 |
| C=C[C@H]1CNC1=O | 14.2 |
| CCO/C=C/C#N | 15.7 |
| CC#CCC(=N)O | 24.5 |
| C#C/C=C/OCN | 50.7 |
| C#C/C(CC)=N\O | 66.4 |
| [O-][N+]#CC1CCC1 | 68.0 |

C12H17ClSi (±0.2 kcal/mol)

| isomer | relative enthalpy (kcal/mol) |
| --- | --- |
| C[Si](C)(C)c1cccc(/C=C/CCl)c1 | 0.0 |
| C[Si](C)(C)c1cccc(/C=C\CCl)c1 | 0.7 |

C17H29N3O4 (±0.3 kcal/mol)

| isomer | relative enthalpy (kcal/mol) |
| --- | --- |
| COC(=O)[C@H]1CC[C@H](N)[C@@H](NC(=O)N[C@]23CCCC[C@@H]2CCC3)O1 | 0.0 |
| COC(=O)[C@H]1CC[C@H](N)[C@@H](NC(=O)N[C@]23CCCC[C@H]2CCC3)O1 | 3.9 |
| COC(=O)[C@H]1CC[C@H](N)[C@H](NC(=O)N[C@@]23CCCC[C@@H]2CCC3)O1 | 4.9 |
| COC(=O)[C@H]1CC[C@H](N)[C@H](NC(=O)N[C@@]23CCCC[C@H]2CCC3)O1 | 5.8 |

C10H12F3P (±0.6 kcal/mol)

| isomer | relative enthalpy (kcal/mol) |
| --- | --- |
| CP(C)[C@H](c1ccccc1)C(F)(F)F | 0.0 |
| CC[P@H]Cc1ccc(C(F)(F)F)cc1 | 5.9 |

C12H12N2O2 (±0.7 kcal/mol)

| isomer | relative enthalpy (kcal/mol) |
| --- | --- |
| CNc1cncc2ccc(C(=O)OC)cc12 | 0.0 |
| CC(=O)c1ccc(N(C)c2cnco2)cc1 | 21.9 |
| COc1cc(/C=N/O)c2cc(C)ccc2n1 | 35.9 |

C10H13NO2 (±0.2 kcal/mol)

| isomer | relative enthalpy (kcal/mol) |
| --- | --- |
| Nc1ccc(CO/C=C/CO)cc1 | 0.0 |
| Nc1ccc(CO/C=C\CO)cc1 | 0.4 |

C11H9F3N2O (±0.7 kcal/mol)

| isomer | relative enthalpy (kcal/mol) |
| --- | --- |
| C[C@H](Oc1ccc2ncncc2c1)C(F)(F)F | 0.0 |
| NCc1cc(-c2ccc(C(F)(F)F)cc2)no1 | 25.8 |